Reaction enthalpies from bond strengths (computed, gas phase, 298.15 K, bond dissociation enthalpies in kcal/mol, from a machine-learned potential, ±0.5 kcal/mol)

C#CC1CN(OC)CCO1 + methane, C -> ethane, CC + C#CC1CN(O)CCO1; broken C-O in C#CC1CN(OC)CCO1 54.9, C-H in methane, C 104.7; formed C-C in ethane, CC 90.0, O-H in C#CC1CN(O)CCO1 75.5; ΔH 159.6 - 165.5 = -5.9 kcal/mol